# Enthalpies of isomers, calculated (isolated molecules, 298.15 K, machine-learned potential, ±2 kJ/mol)

## C10H14NP

isomer: ΔH relative to the lowest isomer listed (kJ/mol)
CP(C)C/C=C/c1ccncc1: 12
CP(C)C/N=C/c1ccccc1: 0

## C7H5ClN2

C#Cc1ccnc(CCl)n1: 217
[N-]=[N+]=Cc1ccc(Cl)cc1: 178
N#Cc1ncccc1CCl: 78
Clc1ccc2nc[nH]c2c1: 0

## C7H9FO2

CC(=O)O[C@H]1C=C(CF)C1: 151
CC(=O)OC1=C[C@H](CF)C1: 145
O=C(O)C[C@H]1C=C(CF)C1: 121
COC(=O)C1=CCC[C@H]1F: 52
O=C(O)[C@H]1C=CCC[C@@H]1F: 0

## C9H13FN2O2

COc1nccc(C(C)(C)F)c1NO: 180
COc1ccc(O[C@H](C)F)cc1NN: 154
O[C@]1(Cc2cnno2)CCCC[C@@H]1F: 143
CC(=O)Nc1oc(C(C)(C)C)nc1F: 0